## Calculated effects of one substituent (gas phase, 298.15 K, ±2 kJ/mol)

### Bond dissociation enthalpy

substituent: molecule; product; bond dissociation enthalpy (kJ/mol)
cyclopropyl: O=C(NCCO)NCC1CC1; [NH]C(=O)NCC1CC1 + [CH2]CO; 383.3
methoxycarbonyl: COC(=O)CNC(=O)NCCO; COC(=O)CNC([NH])=O + [CH2]CO; 386.8
ethyl: CCCNC(=O)NCCO; CCCNC([NH])=O + [CH2]CO; 387.3
mercapto: O=C(NCS)NCCO; [NH]C(=O)NCS + [CH2]CO; 389.6
amino: NCNC(=O)NCCO; [NH]C(=O)NCN + [CH2]CO; 389.9
hydroxymethyl: O=C(NCCO)NCCO; [NH]C(=O)NCCO + [CH2]CO; 391.2
methylthio: CSCNC(=O)NCCO; CSCNC([NH])=O + [CH2]CO; 391.5
nitro: O=C(NCCO)NC[N+](=O)[O-]; [NH]C(=O)NC[N+](=O)[O-] + [CH2]CO; 406.0

### Loss of hydrogen from the alcohol

substituent: molecule; product; reaction enthalpy (kJ/mol)
4-methoxyphenyl: COc1ccc(CC(N)O)cc1; COc1ccc(CC(N)=O)cc1 + [H][H]; 8.2
2-furyl: NC(O)Cc1ccco1; NC(=O)Cc1ccco1 + [H][H]; 10.2
4-nitrophenyl: NC(O)Cc1ccc([N+](=O)[O-])cc1; NC(=O)Cc1ccc([N+](=O)[O-])cc1 + [H][H]; 10.7
fluoro: NC(O)CF; NC(=O)CF + [H][H]; 10.8
acetamido: CC(=O)NCC(N)O; CC(=O)NCC(N)=O + [H][H]; 11.1
mercapto: NC(O)CS; NC(=O)CS + [H][H]; 11.9
chloro: NC(O)CCl; NC(=O)CCl + [H][H]; 15.1
nitro: NC(O)C[N+](=O)[O-]; NC(=O)C[N+](=O)[O-] + [H][H]; 19.5

### Proton affinity

substituent: molecule; product; proton affinity (kJ/mol)
nitro: CC(C)(C)c1ccncc1[N+](=O)[O-]; CC(C)(C)c1cc[nH+]cc1[N+](=O)[O-]; 901.6
chloro: CC(C)(C)c1ccncc1Cl; CC(C)(C)c1cc[nH+]cc1Cl; 932.8
mercapto: CC(C)(C)c1ccncc1S; CC(C)(C)c1cc[nH+]cc1S; 947.3
dimethylamino: CN(C)c1cnccc1C(C)(C)C; CN(C)c1c[nH+]ccc1C(C)(C)C; 964.1
phenyl: CC(C)(C)c1ccncc1-c1ccccc1; CC(C)(C)c1cc[nH+]cc1-c1ccccc1; 967.9
cyclopropyl: CC(C)(C)c1ccncc1C1CC1; CC(C)(C)c1cc[nH+]cc1C1CC1; 972.1
amino: CC(C)(C)c1ccncc1N; CC(C)(C)c1cc[nH+]cc1N; 974.8
tert-butyl: CC(C)(C)c1ccncc1C(C)(C)C; CC(C)(C)c1cc[nH+]cc1C(C)(C)C; 977.1